Calculated positions (bohr), a relaxed molecule. Atoms in the order of the SMILES, hydrogens last

# N[C@@H]1NC(=O)[C@@H]1[C@H]1CO1

{"atoms": ["N", "C", "N", "C", "O", "C", "C", "C", "O", "H", "H", "H", "H", "H", "H", "H", "H"],
 "positions": [[-0.357, -0.289, 3.368], [0.749, 1.497, 1.675], [-0.837, 3.582, 0.699], [-0.449, 3.052, -1.799], [-1.083, 4.072, -3.728], [1.14, 0.706, -1.136], [0.123, -1.727, -2.171], [0.178, -4.137, -0.831], [-2.134, -2.727, -1.077], [-0.636, 0.472, 5.094], [-2.011, -0.952, 2.675], [2.483, 2.204, 2.528], [-1.523, 5.155, 1.522], [3.09, 0.938, -1.759], [0.121, -1.773, -4.221], [0.925, -4.195, 1.069], [0.223, -5.876, -1.908]]}

Double bond: C4=O5